**Calculated conformers (isolated molecules, atoms numbered as in the SMILES, hydrogens last, ±0.004 eV)**

**CCC(=N)[N+](=O)[O-]**

{"conformer": "1", "shape": "C1-C2-C3-N4 0°; C2-C3-N5-O6 0°; hydrogen bond N4-H···O7 2.15 Å", "delta_e_ev": 0.000}
{"conformer": "2", "shape": "C1-C2-C3-N4 -103°; C2-C3-N5-O6 -177°; hydrogen bond N4-H···O6 2.14 Å", "delta_e_ev": 0.029}
{"conformer": "3", "shape": "C1-C2-C3-N4 -121°; C2-C3-N5-O6 41°", "delta_e_ev": 0.224}
{"conformer": "4", "shape": "C1-C2-C3-N4 -90°; C2-C3-N5-O6 -22°", "delta_e_ev": 0.251}

**CCCC(=N)C1CC1**

{"conformer": "1", "shape": "C1-C2-C3-C4 -179°; C2-C3-C4-N5 -109°; C3-C4-C6-C7 -134°", "delta_e_ev": 0.000}
{"conformer": "2", "shape": "C1-C2-C3-C4 61°; C2-C3-C4-N5 -114°; C3-C4-C6-C7 -137°", "delta_e_ev": 0.049}
{"conformer": "3", "shape": "C1-C2-C3-C4 -177°; C2-C3-C4-N5 -107°; C3-C4-C6-C7 -141°", "delta_e_ev": 0.052}
{"conformer": "4", "shape": "C1-C2-C3-C4 58°; C2-C3-C4-N5 -118°; C3-C4-C6-C7 163°", "delta_e_ev": 0.079}
{"conformer": "5", "shape": "C1-C2-C3-C4 62°; C2-C3-C4-N5 85°; C3-C4-C6-C7 -146°", "delta_e_ev": 0.090}